Geometry and vibrations (computed, gas phase, Å, at the energy minimum)

C[C@H]1C[C@H]1S(=O)(=O)C[P@](C)[C@]1(O)c2ocnc2C[C@@H]1N(C)C, C14H23N2O4PS

45
C[C@H]1C[C@H]1S(=O)(=O)C[P@](C)[C@]1(O)c2ocnc2C[C@@H]1N(C)C C14H23N2O4PS
H -0.6794 1.2921 -1.0510
C -0.2498 -2.4114 -3.4282
H 4.8455 -0.5352 -0.7388
H 1.7416 1.1876 1.7690
O -3.4065 -1.4157 0.1974
P 0.8697 -0.6669 0.5349
C -2.6092 0.1158 2.1421
H 2.0069 2.4857 -0.2291
H 3.6091 2.5747 0.5298
C -0.8418 -1.3962 0.6037
H 2.3677 1.0202 -2.4255
O -2.1953 0.6714 -0.3480
O -0.6772 -1.4053 -2.6077
N 1.0329 -2.5592 -3.5236
C -3.3845 -0.7167 3.1293
H 3.4357 2.7907 -1.2241
H -3.8941 1.4048 3.2960
H 3.6100 -0.9641 -2.9224
H -0.9354 -2.1009 -0.2253
H -0.9249 -1.9826 1.5214
C 4.6480 0.5324 -0.7247
H -3.8156 -1.6255 2.7334
C 0.7478 0.7553 1.6832
C -3.9718 0.5640 2.6190
C 1.5178 -1.5475 -2.7061
H -1.0197 -2.9731 -3.9257
C 2.8257 -1.0693 -2.1758
C 0.8822 0.1610 -1.1655
S -2.3675 -0.4760 0.5115
H -5.1869 1.4366 1.0756
C 0.4958 -0.8651 -2.1753
H 0.0520 1.5217 1.3445
H 3.1820 -1.7311 -1.3841
H -1.7582 0.6850 2.4840
C 2.3914 0.3039 -1.5889
H -5.2818 -0.3204 1.1511
H -6.0866 0.6619 2.3815
H 0.4545 0.3850 2.6662
C 3.0573 2.2424 -0.3489
H 5.2119 0.9687 0.0979
N 3.2331 0.8008 -0.5079
H -3.0056 -0.7695 4.1385
H 5.0182 0.9747 -1.6618
C -5.2026 0.5817 1.7500
O 0.2578 1.4137 -1.2716

Vibrational wavenumbers, cm⁻¹: 27, 29, 32, 63, 79, 91, 110, 117, 130, 153, 176, 201, 204, 218, 223, 242, 256, 261, 272, 277, 283, 295, 330, 332, 353, 356, 365, 373, 378, 402, 455, 498, 515, 546, 560, 569, 604, 640, 653, 670, 687, 704, 720, 752, 773, 784, 790, 833, 838, 856, 889, 897, 901, 917, 940, 944, 952, 1019, 1035, 1037, 1068, 1080, 1084, 1088, 1091, 1101, 1108, 1125, 1135, 1143, 1152, 1180, 1187, 1203, 1206, 1221, 1238, 1239, 1259, 1288, 1308, 1316, 1324, 1333, 1355, 1364, 1377, 1406, 1409, 1415, 1426, 1437, 1445, 1469, 1476, 1486, 1491, 1493, 1500, 1507, 1508, 1514, 1514, 1518, 1527, 1677, 2946, 2951, 2958, 3035, 3050, 3051, 3051, 3082, 3091, 3109, 3115, 3118, 3122, 3142, 3146, 3149, 3149, 3164, 3165, 3206, 3240, 3284, 3638
Zero-point energy: 232.1 kcal/mol
Entropy at 298.15 K (vibrations below 60 cm^-1 counted as 60): 653.5 J/(mol K)
Rotational constants (GHz): 0.439, 0.173, 0.141

C[C@H]1C[C@H]1S(=O)(=O)C[P@@](C)[C@@]1(O)c2ocnc2C[C@H]1N(C)C, C14H23N2O4PS

45
C[C@H]1C[C@H]1S(=O)(=O)C[P@@](C)[C@@]1(O)c2ocnc2C[C@H]1N(C)C C14H23N2O4PS
H 1.9700 -4.2094 0.3312
H -3.1449 2.7545 -2.5545
C 2.6162 2.1497 -0.7852
C 3.0892 -3.3463 2.0587
O 1.9531 1.2633 0.0171
C 0.5905 2.5207 -1.1679
H 3.2449 -0.6767 1.2954
N -2.9248 1.6756 -0.7573
C -2.3184 -1.4643 -0.2471
H -3.8825 2.3991 0.9946
H -0.2671 0.1033 1.8123
H -1.0639 3.8474 -1.6783
C -3.6296 2.6410 -1.5895
O -0.9105 0.7488 1.4800
H -4.6765 1.0335 0.1820
C 0.6476 1.5469 -0.2515
S 0.7311 -2.3143 0.9716
H 3.4285 -4.3228 2.3661
C 2.1848 -3.2873 0.8523
P -0.9523 -0.5377 -1.0373
C 0.5224 -1.6210 -0.6465
C -1.5783 2.1115 -0.4165
H 1.4327 -1.0604 -0.8650
C 3.5942 -2.7439 0.7868
H 3.6894 2.1381 -0.7160
H -2.2615 -2.5026 -0.5707
H 4.9405 -1.1158 1.0621
H -2.2801 -1.4401 0.8387
H -3.2491 -1.0283 -0.6003
H 0.4695 -2.4746 -1.3251
O -0.3517 -3.2150 1.2373
C -3.7105 1.4563 0.4548
H 2.8492 -2.6546 2.8535
H 4.2394 -3.3840 0.1987
C -0.6661 0.9385 0.1092
H -3.1973 0.7749 1.1242
H -1.5988 2.8278 0.4209
C 3.9257 -1.2781 0.7003
H 3.8785 -0.9272 -0.3311
N 1.8742 2.9140 -1.5198
H -4.6404 2.2753 -1.7604
C -0.8120 2.7931 -1.5851
H -1.0334 2.2937 -2.5304
H -3.7028 3.6290 -1.1101
O 0.9808 -1.2316 1.8977

Vibrational wavenumbers, cm⁻¹: 27, 49, 58, 68, 90, 95, 101, 110, 125, 171, 178, 208, 214, 221, 228, 248, 253, 261, 264, 273, 282, 300, 312, 337, 346, 355, 369, 375, 386, 405, 447, 498, 522, 546, 567, 580, 610, 652, 655, 671, 700, 711, 727, 753, 778, 784, 789, 829, 835, 857, 892, 896, 907, 932, 939, 942, 951, 1018, 1026, 1035, 1069, 1081, 1083, 1086, 1090, 1100, 1116, 1124, 1139, 1145, 1148, 1163, 1188, 1202, 1206, 1209, 1237, 1238, 1259, 1287, 1316, 1319, 1327, 1330, 1357, 1364, 1376, 1406, 1412, 1414, 1422, 1439, 1446, 1453, 1477, 1481, 1492, 1494, 1500, 1506, 1507, 1514, 1514, 1521, 1525, 1677, 2942, 2949, 2958, 3041, 3049, 3052, 3053, 3085, 3092, 3106, 3114, 3119, 3142, 3145, 3147, 3150, 3160, 3163, 3170, 3186, 3248, 3279, 3641
Zero-point energy: 232.3 kcal/mol
Entropy at 298.15 K (vibrations below 60 cm^-1 counted as 60): 650.5 J/(mol K)
Rotational constants (GHz): 0.423, 0.197, 0.151

C=C[C@H](CF)O/C=C\c1ccncc1, C11H12FNO

26
C=C[C@H](CF)O/C=C\c1ccncc1 C11H12FNO
C -1.6554 2.5470 -0.6729
C 0.9425 -0.7378 -1.3133
H -2.4985 0.8677 -1.6985
C -2.0955 1.1121 -0.7094
O -1.0355 0.2173 -0.4052
C 0.9857 -1.2295 1.1712
H -0.2028 3.9984 -0.2400
H 4.3069 -3.0333 0.8273
H 1.2394 -1.7554 3.2313
C -0.4601 2.9499 -0.2492
N 2.8331 -2.4443 2.1346
H 0.0398 -0.7409 1.3370
C -0.2002 -0.0500 -1.4374
H -3.9560 1.6276 0.2268
C 3.3605 -2.5142 0.9089
H -2.3889 3.2689 -1.0134
C -3.1799 0.8678 0.3122
H -0.5197 0.3197 -2.4047
C 2.7675 -1.9698 -0.2196
C 1.5437 -1.3017 -0.1099
H 1.4854 -0.8897 -2.2361
C 1.6635 -1.8068 2.2365
H 0.2849 2.2425 0.0869
H -2.7527 0.8853 1.3141
F -3.7603 -0.3668 0.1043
H 3.2527 -2.0640 -1.1817

Vibrational wavenumbers, cm⁻¹: 13, 25, 69, 72, 99, 134, 181, 223, 227, 296, 309, 387, 388, 408, 471, 526, 579, 613, 658, 677, 742, 747, 768, 819, 847, 883, 936, 939, 964, 971, 981, 1004, 1008, 1017, 1030, 1080, 1094, 1097, 1114, 1163, 1187, 1224, 1247, 1264, 1284, 1296, 1308, 1326, 1367, 1389, 1432, 1442, 1452, 1462, 1502, 1532, 1592, 1645, 1692, 1708, 3017, 3065, 3126, 3154, 3162, 3164, 3169, 3172, 3190, 3193, 3242, 3252
Zero-point energy: 131.3 kcal/mol
Entropy at 298.15 K (vibrations below 60 cm^-1 counted as 60): 481.8 J/(mol K)
Rotational constants (GHz): 1.265, 0.335, 0.311

C=C/C=C(/C(=O)OC(C)=O)c1cccs1, C11H10O3S

25
C=C/C=C(/C(=O)OC(C)=O)c1cccs1 C11H10O3S
O -0.6453 1.9149 -1.3382
O -2.2855 0.3811 -1.2165
C 1.9038 -2.2080 -0.6330
H -2.4309 3.4584 -0.4471
H -1.9978 2.4584 0.9373
C -0.5179 -0.1517 2.6470
H 1.8115 -2.1545 0.4440
S 1.2082 1.3060 1.4566
C 0.3565 0.8731 2.8753
H 2.9560 -4.0420 -0.6220
C -2.5186 2.4627 -0.0210
H 1.4661 -1.1704 -2.4902
C 0.3948 0.1071 0.5224
O 0.5589 1.0533 -3.0227
C 2.5287 -3.2437 -1.2098
H -1.1524 -0.5739 3.4104
H -1.1245 -1.3686 0.8910
H 0.5502 1.3888 3.8005
H 2.6218 -3.3081 -2.2855
C 0.2097 0.9538 -1.8871
C 1.3406 -1.1288 -1.4143
C -1.8583 1.4571 -0.9054
C 0.6774 -0.0665 -0.9127
C -0.4952 -0.5906 1.2956
H -3.5580 2.1923 0.1253

Vibrational wavenumbers, cm⁻¹: 22, 32, 50, 83, 87, 94, 124, 137, 150, 185, 215, 280, 327, 337, 377, 436, 473, 512, 570, 577, 609, 651, 659, 677, 702, 716, 763, 790, 853, 868, 909, 922, 944, 956, 964, 972, 1027, 1029, 1058, 1069, 1093, 1124, 1179, 1225, 1251, 1268, 1318, 1346, 1395, 1409, 1452, 1476, 1483, 1486, 1569, 1632, 1676, 1808, 1831, 3057, 3138, 3151, 3169, 3183, 3184, 3216, 3229, 3249, 3253
Zero-point energy: 115.9 kcal/mol
Entropy at 298.15 K (vibrations below 60 cm^-1 counted as 60): 520.0 J/(mol K)
Rotational constants (GHz): 0.636, 0.527, 0.364